Reaction enthalpies from bond strengths, computed (isolated molecules, 298.15 K, bond dissociation enthalpies in kJ/mol, machine-learned potential, ±2 kJ/mol)

COC(=O)C(O)C1CC1 + OO (hydrogen peroxide) → O (water) + COC(=O)C(O)(O)C1CC1; broken H-C in COC(=O)C(O)C1CC1 337.8, O-O in OO (hydrogen peroxide) 209.5; formed H-O in O (water) 496.4, C-O in COC(=O)C(O)(O)C1CC1 348.5; ΔH 547.3 - 844.9 = -297.6 kJ/mol

CC#CCC(=O)O + Cl (hydrogen chloride) → CC#CCl + CC(=O)O (acetic acid); broken C-C in CC#CCC(=O)O 494.6, Cl-H in Cl (hydrogen chloride) 431.1; formed C-Cl in CC#CCl 458.8, C-H in CC(=O)O (acetic acid) 412.6; ΔH 925.7 - 871.4 = 54.3 kJ/mol

CN(C)CC(C)(C)CN + O (water) → CN(C)CC(C)(C)O + CN (methylamine); broken C-C in CN(C)CC(C)(C)CN 326.8, O-H in O (water) 496.4; formed C-O in CN(C)CC(C)(C)O 402.1, C-H in CN (methylamine) 387.8; ΔH 823.2 - 789.9 = 33.3 kJ/mol